Enthalpies of homolysis, calculated (gas phase, 298.15 K, some bonds left out, from a machine-learned potential, ±2 kJ/mol):

**OCCCC(F)CC(F)(F)F**

| bond | radicals formed | enthalpy of homolysis (kJ/mol) |
| --- | --- | --- |
| C-O | [OH] + [CH2]CCC(F)CC(F)(F)F | 396.4 |
| C-C | [CH2]O + [CH2]CC(F)CC(F)(F)F | 364.9 |
| C-C | [CH2]CO + [CH2]C(F)CC(F)(F)F | 383.8 |
| C-C | [CH2]CCO + F[CH]CC(F)(F)F | 386.3 |
| C-F | OCCC[CH]CC(F)(F)F + [F] | 476.0 |
| C-C | OCCC[CH]F + [CH2]C(F)(F)F | 389.8 |
| C-C | [CH2]C(F)CCCO + F[C](F)F | 420.9 |
| C-F | OCCCC(F)C[C](F)F + [F] | 530.4 |
| O-H | [O]CCCC(F)CC(F)(F)F + [H] | 440.1 |
| C-H | O[CH]CCC(F)CC(F)(F)F + [H] | 398.0 |
| C-H | OC[CH]CC(F)CC(F)(F)F + [H] | 420.2 |
| C-H | OCC[CH]C(F)CC(F)(F)F + [H] | 419.1 |
| C-H | OCCC[C](F)CC(F)(F)F + [H] | 413.0 |
| C-H | OCCCC(F)[CH]C(F)(F)F + [H] | 432.0 |

**CN(C)CNCC(F)(F)F**

| bond | radicals formed | enthalpy of homolysis (kJ/mol) |
| --- | --- | --- |
| C-N | [CH3] + C[N]CNCC(F)(F)F | 329.6 |
| C-N | C[N]C + [CH2]NCC(F)(F)F | 317.0 |
| C-N | [CH2]N(C)C + [NH]CC(F)(F)F | 330.9 |
| C-N | CN(C)C[NH] + [CH2]C(F)(F)F | 357.7 |
| C-C | [CH2]NCN(C)C + F[C](F)F | 389.5 |
| C-F | CN(C)CNC[C](F)F + [F] | 533.3 |
| C-H | [CH2]N(C)CNCC(F)(F)F + [H] | 387.9 |
| C-H | CN(C)[CH]NCC(F)(F)F + [H] | 385.9 |
| N-H | CN(C)C[N]CC(F)(F)F + [H] | 403.0 |
| C-H | CN(C)CN[CH]C(F)(F)F + [H] | 384.5 |

**COC(=O)c1cccc(CCCl)c1**

| bond | radicals formed | enthalpy of homolysis (kJ/mol) |
| --- | --- | --- |
| C-O | [CH3] + [O]C(=O)c1cccc(CCCl)c1 | 367.1 |
| C-O | C[O] + O=[C]c1cccc(CCCl)c1 | 421.7 |
| C-C | CO[C]=O + ClCCc1c[c]ccc1 | 450.6 |
| C-C | COC(=O)c1c[c]ccc1 + [CH2]CCl | 430.4 |
| C-C | [CH2]c1cccc(C(=O)OC)c1 + [CH2]Cl | 321.7 |
| C-Cl | [CH2]Cc1cccc(C(=O)OC)c1 + [Cl] | 356.5 |
| C-H | [CH2]OC(=O)c1cccc(CCCl)c1 + [H] | 415.5 |
| C-H | COC(=O)c1[c]ccc(CCCl)c1 + [H] | 477.0 |
| C-H | COC(=O)c1c[c]cc(CCCl)c1 + [H] | 472.7 |
| C-H | COC(=O)c1cc[c]c(CCCl)c1 + [H] | 472.0 |
| C-H | COC(=O)c1cccc([CH]CCl)c1 + [H] | 370.7 |
| C-H | COC(=O)c1cccc(C[CH]Cl)c1 + [H] | 410.0 |
| C-H | COC(=O)c1[c]c(CCCl)ccc1 + [H] | 475.4 |

**COC(=O)CNCS**

| bond | radicals formed | enthalpy of homolysis (kJ/mol) |
| --- | --- | --- |
| C-O | C[O] + O=[C]CNCS | 419.9 |
| C-C | CO[C]=O + [CH2]NCS | 357.5 |
| C-N | [CH2]C(=O)OC + [NH]CS | 331.6 |
| C-N | COC(=O)C[NH] + [CH2]S | 325.6 |
| C-S | [CH2]NCC(=O)OC + [SH] | 286.4 |
| C-H | [CH2]OC(=O)CNCS + [H] | 414.9 |
| C-H | COC(=O)[CH]NCS + [H] | 337.2 |
| N-H | COC(=O)C[N]CS + [H] | 408.6 |
| C-H | COC(=O)CN[CH]S + [H] | 379.6 |
| S-H | COC(=O)CNC[S] + [H] | 363.0 |

**CC(C)(C)CC(N)CCN**

| bond | radicals formed | enthalpy of homolysis (kJ/mol) |
| --- | --- | --- |
| C-C | [CH3] + C[C](C)CC(N)CCN | 353.8 |
| C-C | C[C](C)C + [CH2]C(N)CCN | 350.4 |
| C-C | [CH2]C(C)(C)C + N[CH]CCN | 335.6 |
| C-N | CC(C)(C)C[CH]CCN + [NH2] | 349.6 |
| C-C | CC(C)(C)C[CH]N + [CH2]CN | 335.8 |
| C-C | [CH2]C(N)CC(C)(C)C + [CH2]N | 341.8 |
| C-N | [CH2]CC(N)CC(C)(C)C + [NH2] | 355.2 |
| C-H | [CH2]C(C)(C)CC(N)CCN + [H] | 418.8 |
| C-H | CC(C)(C)[CH]C(N)CCN + [H] | 410.7 |
| C-H | CC(C)(C)C[C](N)CCN + [H] | 363.6 |
| N-H | CC(C)(C)CC([NH])CCN + [H] | 413.7 |
| C-H | CC(C)(C)CC(N)[CH]CN + [H] | 413.2 |
| C-H | CC(C)(C)CC(N)C[CH]N + [H] | 380.7 |
| N-H | CC(C)(C)CC(N)CC[NH] + [H] | 415.4 |

**CCC1(O)CCC(Br)S1**

| bond | radicals formed | enthalpy of homolysis (kJ/mol) |
| --- | --- | --- |
| C-C | [CH3] + [CH2]C1(O)CCC(Br)S1 | 376.8 |
| C-C | [CH2]C + O[C]1CCC(Br)S1 | 358.1 |
| C-O | CC[C]1CCC(Br)S1 + [OH] | 379.8 |
| C-Br | CCC1(O)CC[CH]S1 + [Br] | 263.0 |
| C-H | [CH2]CC1(O)CCC(Br)S1 + [H] | 423.4 |
| C-H | C[CH]C1(O)CCC(Br)S1 + [H] | 411.4 |
| O-H | CCC1([O])CCC(Br)S1 + [H] | 423.6 |
| C-H | CCC1(O)[CH]CC(Br)S1 + [H] | 427.7 |
| C-H | CCC1(O)C[CH]C(Br)S1 + [H] | 407.9 |
| C-H | CCC1(O)CC[C](Br)S1 + [H] | 387.3 |

**COC(CS(C)=O)(OC)C1CO1**

| bond | radicals formed | enthalpy of homolysis (kJ/mol) |
| --- | --- | --- |
| C-O | [CH3] + COC([O])(CS(C)=O)C1CO1 | 349.1 |
| C-O | C[O] + CO[C](CS(C)=O)C1CO1 | 350.2 |
| C-C | CO[C](OC)C1CO1 + [CH2]S(C)=O | 356.5 |
| C-S | [CH2]C(OC)(OC)C1CO1 + C[S]=O | 225.7 |
| C-S | COC(C[S]=O)(OC)C1CO1 + [CH3] | 226.0 |
| C-C | CO[C](CS(C)=O)OC + [CH]1CO1 | 372.0 |
| C-H | [CH2]OC(CS(C)=O)(OC)C1CO1 + [H] | 407.6 |
| C-H | COC([CH]S(C)=O)(OC)C1CO1 + [H] | 413.6 |
| C-H | [CH2]S(=O)CC(OC)(OC)C1CO1 + [H] | 424.3 |
| C-H | COC(CS(C)=O)(OC)[C]1CO1 + [H] | 435.1 |
| C-H | COC(CS(C)=O)(OC)C1[CH]O1 + [H] | 436.5 |

**C=Cc1nc(C#N)cc(OC)n1**

| bond | radicals formed | enthalpy of homolysis (kJ/mol) |
| --- | --- | --- |
| C-C | [CH]=C + COc1cc(C#N)n[c]n1 | 485.3 |
| C-C | C=Cc1n[c]cc(OC)n1 + [C]#N | 523.7 |
| C-O | C=Cc1n[c]cc(C#N)n1 + C[O] | 447.1 |
| C-O | C=Cc1nc([O])cc(C#N)n1 + [CH3] | 346.9 |
| C-H | [CH]=Cc1nc(C#N)cc(OC)n1 + [H] | 471.9 |
| C-H | C=[C]c1nc(C#N)cc(OC)n1 + [H] | 472.2 |
| C-H | C=Cc1nc(C#N)[c]c(OC)n1 + [H] | 491.9 |
| C-H | [CH2]Oc1cc(C#N)nc(C=C)n1 + [H] | 416.5 |